## Computed geometry and vibrations (gas phase, Å, at the energy minimum)

### NC/C=C/n1ncc(/C(=N/O)NO)n1, C6H10N6O2

24
NC/C=C/n1ncc(/C(=N/O)NO)n1 C6H10N6O2
O -2.281 2.471 -0.967
C 0.150 -3.834 1.576
N -1.212 2.894 -1.803
C 1.480 1.527 0.484
H -0.962 -1.806 0.048
C 0.023 2.883 -1.167
C -0.053 -1.570 0.576
H -0.171 -3.937 2.614
C 0.395 1.709 -0.385
O 0.410 4.842 -2.104
N 0.925 3.786 -1.325
N 1.448 0.283 0.948
H -1.452 3.821 -2.124
H -1.364 -5.077 1.006
H 1.147 5.455 -2.126
H -0.664 -4.302 -0.237
N -0.294 0.567 -0.441
N 0.375 -0.244 0.369
H -2.297 1.518 -1.106
H 1.018 -4.492 1.458
N -0.975 -4.190 0.720
H 1.503 -2.099 1.857
H 2.250 2.218 0.773
C 0.601 -2.424 1.355

Frequencies (harmonic, cm-1): 36, 48, 72, 85, 143, 153, 161, 198, 224, 247, 268, 300, 319, 336, 352, 375, 390, 486, 554, 570, 656, 679, 732, 767, 802, 806, 836, 870, 881, 942, 967, 980, 1009, 1016, 1041, 1067, 1129, 1161, 1180, 1235, 1293, 1314, 1330, 1337, 1362, 1381, 1415, 1432, 1433, 1471, 1505, 1518, 1596, 1660, 1689, 1733, 2984, 3053, 3195, 3254, 3289, 3510, 3579, 3601, 3787, 3856
Zero-point energy: 5.062 eV
Entropy at 298.15 K (vibrations below 60 cm^-1 counted as 60): 494.5 J/(mol K)
Rotational constants (GHz): 1.853, 0.284, 0.252

### NC/C=C/n1ncc(/C(=N\O)NO)n1, C6H10N6O2

24
NC/C=C/n1ncc(/C(=N\O)NO)n1 C6H10N6O2
H -0.839 4.963 -1.609
H -1.223 3.223 -3.071
C 0.259 -1.683 0.792
C -0.064 1.768 -2.067
N -0.029 -0.374 0.822
C -0.168 1.342 -0.812
O 1.100 -4.251 1.021
O -1.401 -1.246 3.155
N 0.393 -0.954 -1.303
N 0.601 -3.676 2.197
C 0.255 -2.452 2.031
H 1.309 -5.142 1.309
H 0.788 -2.986 -0.962
N -0.507 4.056 -1.312
H -0.450 1.966 0.019
H 0.213 1.066 -2.842
H 0.502 3.507 -3.125
C -0.314 3.188 -2.466
H -0.058 -2.401 3.980
H -1.265 -0.340 2.860
N -0.061 -1.748 3.206
H 0.374 4.208 -0.838
N 0.066 0.002 -0.441
C 0.520 -2.036 -0.543

Frequencies (harmonic, cm-1): 35, 50, 78, 88, 131, 159, 184, 201, 213, 251, 269, 279, 341, 356, 375, 413, 444, 471, 557, 595, 629, 684, 689, 766, 803, 835, 870, 872, 890, 943, 971, 980, 1010, 1020, 1036, 1059, 1129, 1170, 1184, 1239, 1286, 1313, 1331, 1351, 1363, 1371, 1400, 1427, 1432, 1469, 1502, 1505, 1540, 1660, 1706, 1733, 2986, 3054, 3194, 3255, 3316, 3510, 3534, 3601, 3797, 3845
Zero-point energy: 5.068 eV
Entropy at 298.15 K (vibrations below 60 cm^-1 counted as 60): 491.2 J/(mol K)
Rotational constants (GHz): 1.532, 0.314, 0.266

### NC/C=C\n1ncc(/C(=N\O)NO)n1, C6H10N6O2

24
NC/C=C\n1ncc(/C(=N\O)NO)n1 C6H10N6O2
H -3.019 -0.513 -1.195
N -3.379 -1.454 -1.289
H 0.548 4.223 2.451
H 3.892 2.293 1.172
H 3.502 -0.213 0.479
H -0.940 -3.195 -2.227
O 3.627 0.356 1.244
N 3.259 1.639 0.726
C -0.037 -1.588 -1.362
H -2.223 -2.114 0.292
C -2.388 -2.383 -0.748
C -1.074 -2.418 -1.484
H -1.121 1.750 1.363
H -3.521 -1.626 -2.276
N 1.814 3.043 1.785
C 0.888 1.103 0.586
C -0.504 1.093 0.782
C 1.945 1.966 1.102
N 0.030 -0.475 -0.500
N -1.025 0.092 0.082
N 1.196 0.094 -0.238
H 0.874 -1.698 -1.928
H -2.817 -3.384 -0.763
O 0.473 3.410 1.947

Frequencies (harmonic, cm-1): 25, 46, 87, 105, 131, 137, 190, 194, 235, 269, 296, 329, 345, 374, 399, 417, 446, 526, 559, 595, 656, 686, 688, 756, 767, 797, 869, 873, 890, 925, 966, 973, 998, 1016, 1038, 1061, 1108, 1163, 1189, 1262, 1286, 1309, 1356, 1364, 1373, 1393, 1400, 1414, 1449, 1469, 1498, 1499, 1542, 1654, 1704, 1710, 3071, 3123, 3171, 3237, 3316, 3497, 3532, 3586, 3803, 3844
Zero-point energy: 5.082 eV
Entropy at 298.15 K (vibrations below 60 cm^-1 counted as 60): 484.9 J/(mol K)
Rotational constants (GHz): 1.441, 0.365, 0.300

### NCCC(=O)Cc1cccc(OC(F)(F)F)c1[N+](=O)[O-], C11H11F3N2O4

31
NCCC(=O)Cc1cccc(OC(F)(F)F)c1[N+](=O)[O-] C11H11F3N2O4
H -3.044 -0.829 0.319
N -2.888 -1.356 3.671
H -3.311 -2.022 4.302
O -0.490 -0.959 1.944
F 4.136 0.477 -3.672
H -4.218 -1.937 2.183
O -1.114 -0.882 -1.517
H -2.615 -2.639 1.974
C 2.073 0.242 -1.643
H -0.957 1.801 1.354
H 4.150 0.504 -1.219
H 1.402 1.735 1.839
H 3.713 1.505 1.011
C 0.500 0.900 0.093
C 3.142 0.637 -0.858
C 2.886 1.189 0.392
F 2.299 1.536 -3.979
C 1.586 1.319 0.858
O -0.422 0.402 -3.127
C -2.782 -0.599 1.356
H -1.624 1.208 -0.155
O 2.250 -0.393 -2.861
C -1.310 -0.283 1.366
C -3.152 -1.738 2.285
F 2.641 -0.344 -4.978
N -0.334 -0.074 -2.009
C 2.822 0.324 -3.860
C -0.897 0.988 0.626
H -3.327 0.308 1.630
C 0.775 0.371 -1.164
H -1.890 -1.390 3.836

Frequencies (harmonic, cm-1): 26, 32, 37, 45, 59, 71, 78, 94, 132, 154, 188, 209, 240, 249, 271, 296, 315, 332, 390, 412, 434, 455, 471, 478, 528, 555, 592, 599, 630, 661, 668, 713, 718, 781, 785, 799, 816, 862, 867, 886, 898, 926, 943, 948, 999, 1033, 1068, 1076, 1097, 1121, 1159, 1179, 1189, 1202, 1212, 1249, 1258, 1292, 1299, 1315, 1328, 1339, 1356, 1400, 1404, 1431, 1445, 1480, 1499, 1508, 1514, 1591, 1638, 1659, 1664, 1777, 3016, 3033, 3051, 3078, 3092, 3110, 3196, 3211, 3233, 3511, 3595
Zero-point energy: 6.109 eV
Entropy at 298.15 K (vibrations below 60 cm^-1 counted as 60): 591.5 J/(mol K)
Rotational constants (GHz): 0.804, 0.172, 0.154

### NCCC(=O)N1CCCCCNC1, C9H19N3O

32
NCCC(=O)N1CCCCCNC1 C9H19N3O
H -0.851 -1.943 -0.097
H 1.493 2.005 -1.211
C 1.092 -0.577 3.392
H 2.157 1.137 3.387
H 0.233 -1.554 1.674
N -0.211 1.408 -2.208
H 1.151 -0.610 -1.966
H -2.001 0.256 -0.309
H -0.178 -2.679 -1.534
H 2.418 0.233 4.715
C 1.017 -0.828 1.897
H -3.278 0.181 -1.497
H 1.963 -1.260 1.567
H 1.577 -1.475 -0.497
H 1.156 -1.540 3.898
C -0.470 -1.721 -1.097
H -1.261 -0.969 -2.952
N 0.635 0.363 -0.227
C 0.500 1.617 -0.971
C -2.194 0.179 -1.381
H 0.094 2.088 -2.887
C -1.606 -1.129 -1.928
C 0.760 0.454 1.124
H 0.168 -0.089 3.717
H -2.029 2.317 -1.581
H 0.014 2.325 -0.297
O 0.676 1.532 1.707
H -2.061 1.431 -3.110
H -2.395 -1.881 -1.978
C 0.799 -0.880 -0.972
C -1.663 1.418 -2.094
N 2.293 0.188 3.714

Frequencies (harmonic, cm-1): 35, 45, 68, 113, 158, 190, 215, 237, 253, 292, 313, 334, 342, 376, 420, 454, 479, 506, 544, 574, 637, 728, 762, 794, 834, 863, 879, 884, 905, 919, 960, 985, 1007, 1031, 1062, 1070, 1084, 1124, 1132, 1153, 1186, 1196, 1202, 1231, 1242, 1270, 1276, 1301, 1320, 1324, 1358, 1370, 1374, 1384, 1403, 1406, 1408, 1434, 1441, 1452, 1471, 1483, 1490, 1495, 1498, 1501, 1506, 1510, 1527, 1647, 1701, 2970, 3010, 3021, 3025, 3034, 3041, 3046, 3061, 3064, 3072, 3074, 3080, 3081, 3087, 3099, 3121, 3504, 3577, 3590
Zero-point energy: 7.918 eV
Entropy at 298.15 K (vibrations below 60 cm^-1 counted as 60): 474.7 J/(mol K)
Rotational constants (GHz): 1.487, 0.469, 0.414

### NCCC(=O)NCc1n[nH]nc1OC(F)(F)F, C7H10F3N5O2

27
NCCC(=O)NCc1n[nH]nc1OC(F)(F)F C7H10F3N5O2
C -2.058 0.531 1.285
H 2.133 -1.730 -2.717
H -0.998 2.229 -0.778
O 1.219 2.118 -0.039
F 0.414 -0.210 2.006
H 0.173 -0.351 -1.682
H 1.357 -2.791 -1.764
O -1.244 1.280 2.086
N -3.072 -0.287 -0.484
H 1.694 -1.515 0.165
N -3.020 -0.240 1.768
N 0.093 0.561 -1.246
C -2.075 0.519 -0.117
C 1.207 1.064 -0.654
H 3.158 0.572 -0.062
H -1.704 1.230 -2.063
C 2.280 -1.281 -0.723
C 2.464 0.229 -0.827
F 0.507 1.495 3.324
F -0.821 -0.138 3.753
H 2.905 0.478 -1.796
H 3.263 -1.742 -0.595
N 1.557 -1.807 -1.888
H -4.365 -1.328 0.700
N -3.580 -0.703 0.665
C -0.297 0.607 2.786
C -1.191 1.209 -1.103

Frequencies (harmonic, cm-1): 28, 32, 43, 53, 64, 84, 116, 146, 172, 190, 244, 291, 297, 308, 350, 377, 400, 451, 497, 503, 514, 554, 596, 630, 665, 684, 708, 722, 757, 805, 828, 841, 856, 919, 935, 960, 989, 1021, 1037, 1100, 1119, 1164, 1191, 1202, 1214, 1252, 1267, 1282, 1287, 1313, 1319, 1323, 1376, 1388, 1396, 1429, 1468, 1470, 1479, 1521, 1562, 1572, 1591, 1658, 1742, 3018, 3037, 3077, 3092, 3124, 3136, 3478, 3501, 3587, 3684
Zero-point energy: 5.460 eV
Entropy at 298.15 K (vibrations below 60 cm^-1 counted as 60): 538.2 J/(mol K)
Rotational constants (GHz): 0.581, 0.401, 0.307